# Calculated enthalpies of isomers (isolated molecules, 298.15 K, from a machine-learned potential, ±0.4 kcal/mol)

## C6H14N2O

isomer                  enthalpy above the lowest of these (kcal/mol)
CC(C)(CCN)C(N)=O        0.0
CN(C)[C@@H]1N[C@H]1CCO  53.9
CON1CCC(N)CC1           57.0

## C7H14F2O

isomer                   enthalpy above the lowest of these (kcal/mol)
CC(C)(C)C[C@@H](O)C(F)F  0.0
CC(C)[C@@H](CO)CC(F)F    4.5